**Calculated reaction enthalpies from bond strengths (gas phase, 298.15 K, bond dissociation enthalpies in kJ/mol, ±3 kJ/mol)**

CC(=O)Nc1cccc(C(=O)COC(C)=O)c1 + O -> CC(=O)Nc1cccc(C(=O)CO)c1 + CC(=O)O; broken C-O in CC(=O)Nc1cccc(C(=O)COC(C)=O)c1 340, O-H in O 496; formed C-O in CC(=O)Nc1cccc(C(=O)CO)c1 378, O-H in CC(=O)O 457; ΔH 836 - 835 = 1 kJ/mol

CC(=O)OCC(=O)c1cccc(C#N)c1 + OO -> CC(=O)OO + N#Cc1cccc(C(=O)CO)c1; broken O-C in CC(=O)OCC(=O)c1cccc(C#N)c1 339, O-O in OO 210; formed O-O in CC(=O)OO 192, C-O in N#Cc1cccc(C(=O)CO)c1 375; ΔH 549 - 567 = -18 kJ/mol